**Heats of reaction, computed (isolated molecules, 298.15 K, ±0.6 kcal/mol)**

reaction	type	ΔH (kcal/mol)
C#CCC(=S)OC + chlorine (ClCl) -> C#CCC(=S)OCCl + hydrogen chloride (Cl)	chlorination of a saturated carbon	-27.2
C#CCC(=S)OC + methane (C) -> propyne (C#CC) + COC(C)=S	exchange of groups with methane	-1.3
C#CCC(=S)OC + methane (C) -> acetylene (C#C) + CCC(=S)OC	exchange of groups with methane	4.1
C#CCC(=S)OC + hydrogen ([H][H]) -> C=CCC(=S)OC	hydrogenation of the C#C bond to C=C	-42.2
C#CCC(=S)OC + chlorine (ClCl) -> C#CC(Cl)C(=S)OC + hydrogen chloride (Cl)	chlorination of a saturated carbon	-23.5
NC(=O)c1ncns1 + chlorine (ClCl) -> NC(=O)c1nc(Cl)ns1 + hydrogen chloride (Cl)	chlorination of the aromatic ring	-26.9
NC(=O)c1ncns1 + water (O) -> ammonia (N) + O=C(O)c1ncns1	hydrolysis of the C(=O)-N bond	5.9
NC(=O)c1ncns1 + nitric acid (O[N+](=O)[O-]) -> NC(=O)c1nc([N+](=O)[O-])ns1 + water (O)	nitration of the aromatic ring with nitric acid	-20.5
NCc1ccc(F)[nH]1 + chlorine (ClCl) -> NCc1[nH]c(F)cc1Cl + hydrogen chloride (Cl)	chlorination of the aromatic ring	-27.6
NCc1ccc(F)[nH]1 + chlorine (ClCl) -> NC(Cl)c1ccc(F)[nH]1 + hydrogen chloride (Cl)	chlorination of a saturated carbon	-34.3
NCc1ccc(F)[nH]1 + methane (C) -> methylamine (CN) + Cc1ccc(F)[nH]1	exchange of groups with methane	5.8
NCc1ccc(F)[nH]1 + nitric acid (O[N+](=O)[O-]) -> NCc1cc([N+](=O)[O-])c(F)[nH]1 + water (O)	nitration of the aromatic ring with nitric acid	-28.1
NCc1ccc(F)[nH]1 + nitric acid (O[N+](=O)[O-]) -> NCc1[nH]c(F)cc1[N+](=O)[O-] + water (O)	nitration of the aromatic ring with nitric acid	-32.0
NCc1ccc(F)[nH]1 + chlorine (ClCl) -> NCc1cc(Cl)c(F)[nH]1 + hydrogen chloride (Cl)	chlorination of the aromatic ring	-25.5
C1CC2SC2CN1 + chlorine (ClCl) -> ClC1CNCC2SC12 + hydrogen chloride (Cl)	chlorination of a saturated carbon	-30.8
C1CC2SC2CN1 + hydrogen peroxide (OO) -> O=S1C2CCNCC21 + water (O)	oxidation of the sulfur atom with hydrogen peroxide	-51.3
C1CC2SC2CN1 + chlorine (ClCl) -> ClC1CC2SC2CN1 + hydrogen chloride (Cl)	chlorination of a saturated carbon	-31.1
SCCCCCl + chlorine (ClCl) -> SCC(Cl)CCCl + hydrogen chloride (Cl)	chlorination of a saturated carbon	-31.0
SCCCCCl + methane (C) -> CCCCS + chloromethane (CCl)	exchange of groups with methane	4.9
SCCCCCl -> C=CCCS + hydrogen chloride (Cl)	loss of hydrogen chloride	14.6
SCCCCCl + water (O) -> OCCCCS + hydrogen chloride (Cl)	exchange of chlorine for hydroxyl	6.7
SCCCCCl + chlorine (ClCl) -> SCCCC(Cl)Cl + hydrogen chloride (Cl)	chlorination of a saturated carbon	-27.2
SCCCCCl + methane (C) -> CCCS + chloroethane (CCCl)	exchange of groups with methane	2.8
C=COS(=O)(=O)O + hydrogen ([H][H]) -> CCOS(=O)(=O)O	hydrogenation of the C=C bond	-32.7
C=COS(=O)(=O)O + 1,3-butadiene (C=CC=C) -> O=S(=O)(O)OC1CC=CCC1	Diels-Alder reaction with 1,3-butadiene	-44.0
C=COS(=O)(=O)O + bromine (BrBr) -> O=S(=O)(O)OC(Br)CBr	addition of bromine to the C=C bond	-26.1
C=COS(=O)(=O)O + water (O) -> CC(O)OS(=O)(=O)O	addition of water to the C=C bond	-22.3
C=COS(=O)(=O)O + hydrogen bromide (Br) -> CC(Br)OS(=O)(=O)O	addition of hydrogen bromide to the C=C bond	-20.0
C=COS(=O)(=O)O + water (O) -> O=S(=O)(O)OCCO	addition of water to the C=C bond	-14.1
C=COS(=O)(=O)O + hydrogen bromide (Br) -> O=S(=O)(O)OCCBr	addition of hydrogen bromide to the C=C bond	-16.8
C=COS(=O)(=O)O + water (O) -> vinyl alcohol (C=CO) + O=S(=O)(O)O	hydrolysis of the sulfonate or sulfate	-0.5
CSC1COC(=O)C1 + chlorine (ClCl) -> CSC1(Cl)COC(=O)C1 + hydrogen chloride (Cl)	chlorination of a saturated carbon	-29.0
CSC1COC(=O)C1 + chlorine (ClCl) -> CSC1COC(=O)C1Cl + hydrogen chloride (Cl)	chlorination of a saturated carbon	-25.8
CSC1COC(=O)C1 + hydrogen peroxide (OO) -> CS(=O)C1COC(=O)C1 + water (O)	oxidation of the sulfur atom with hydrogen peroxide	-52.2
CCC(=O)S(C)=O + chlorine (ClCl) -> CC(Cl)C(=O)S(C)=O + hydrogen chloride (Cl)	chlorination of a saturated carbon	-25.8
CCC(=O)S(C)=O + methane (C) -> ethane (CC) + CC(=O)S(C)=O	exchange of groups with methane	3.1
CCC(=O)S(C)=O + chlorine (ClCl) -> CS(=O)C(=O)CCCl + hydrogen chloride (Cl)	chlorination of a saturated carbon	-27.1